# Proton affinities, computed (isolated molecules, 298.15 K, from a machine-learned potential, ±1.9 kJ/mol)

## CP(C)OB(O)C1CN1

| ion formed | atom | proton affinity (kJ/mol) |
| --- | --- | --- |
| C[PH+](C)OB(O)C1CN1 | P | 971.6 |
| CP(C)OB(O)C1C[NH2+]1 | N | 902.6 |
| CP(C)[OH+]B(O)C1CN1 | O | 817.2 |

## CC(=O)NCSCS

| ion formed | atom | proton affinity (kJ/mol) |
| --- | --- | --- |
| CC(=[OH+])NCSCS | O | 893.7 |
| CC(=O)NC[SH+]CS | S | 839.8 |
| CC(=O)NCSC[SH2+] | S | 796.4 |

## C=C(C)C(C)(O)C#N

| ion formed | atom | proton affinity (kJ/mol) |
| --- | --- | --- |
| C=C(C)C(C)(O)C#[NH+] | N | 794.6 |
| C=C(C)C(C)([OH2+])C#N | O | 748.7 |